Geometry, calculated (isolated molecules, Å, at the energy minimum)

30
C12H15NOS
H 0.96 -1.32 3.86
H -0.32 1.89 1.41
N 1.13 0.77 0.43
H 1.45 -0.18 0.33
H 2.67 0.57 -3.67
H -0.93 -3.48 1.44
O 1.14 -2.19 0.79
H 2.91 1.39 -1.39
C 0.60 -2.05 1.86
C 1.80 0.71 -3.04
H -0.46 0.58 3.40
C -2.59 -0.18 -2.11
H 2.11 -0.77 2.63
H -0.32 -3.51 3.11
C 0.29 1.00 1.50
C 0.22 0.26 2.62
C -0.56 1.02 -1.37
H 0.75 2.49 -0.65
S -1.10 -0.61 -1.38
C -1.50 1.85 -1.92
H -1.36 2.92 -2.01
H -3.53 1.63 -2.79
H -1.40 -2.21 2.60
H -3.32 -0.94 -2.32
C 0.79 1.41 -0.84
H 0.84 0.48 -3.47
C 1.06 -0.97 2.83
C -0.60 -2.87 2.27
C 1.93 1.16 -1.80
C -2.67 1.16 -2.35

Structure: C=C[C@H](N/C=C\CC(C)=O)c1cccs1

22
C7H12OS2
C 1.74 0.68 -0.46
C 1.21 -1.48 0.73
C -1.38 -1.69 1.40
S 1.27 1.74 -1.87
H -0.94 2.35 -2.37
H 0.41 -0.87 -1.15
C -1.05 1.47 -0.40
H -0.31 0.57 1.42
H -2.27 -2.31 1.47
S -0.02 -2.79 0.93
H -0.80 0.60 -2.36
H 1.48 -1.07 1.70
O -1.63 -0.68 0.47
C -0.53 1.50 -1.82
C -0.56 0.26 0.40
H 1.89 1.29 0.43
H 2.10 -1.96 0.31
H -2.14 1.44 -0.40
H -1.15 -1.25 2.38
H -0.74 2.39 0.11
H 2.70 0.22 -0.73
C 0.69 -0.39 -0.20

Structure: C1C[C@H]2OCSC[C@@H]2CS1